Relaxed molecules: computed positions (Å); atoms in no particular order

22
C10H8N2O2
O -1.169 -0.172 0.898
H -2.016 -2.457 0.432
H 3.145 1.973 -1.485
C -0.889 -4.892 0.620
C -0.306 -3.620 0.906
C 0.093 1.659 -0.069
H 0.047 1.090 2.003
C -0.617 2.255 -1.106
C 2.072 2.043 -1.358
C -0.620 1.141 1.146
O 0.819 -1.084 1.451
H -0.456 3.180 -3.039
H 2.066 1.086 0.570
C 1.473 1.553 -0.202
N -1.351 -5.928 0.392
H -1.485 1.753 1.380
H 0.722 -3.598 1.243
H -1.692 2.366 -1.049
C 0.075 2.711 -2.221
C -0.321 -1.194 1.080
C -0.989 -2.480 0.767
N 1.400 2.614 -2.359

Bonds of each atom but hydrogen, with their lengths:
O1: C10 1.445, C20 1.340
C4: C5 1.428, N15 1.157
C5: C4 1.428, H17 1.082, C21 1.336
C6: C8 1.391, C10 1.501, C14 1.390
C8: C6 1.391, H18 1.082, C19 1.389
C9: H3 1.083, C14 1.391, N22 1.334
C10: O1 1.445, C6 1.501, H7 1.087, H16 1.085
O11: C20 1.204
C14: C6 1.390, C9 1.391, H13 1.080
N15: C4 1.157
C19: C8 1.389, H12 1.082, N22 1.336
C20: O1 1.340, O11 1.204, C21 1.483
C21: H2 1.081, C5 1.336, C20 1.483
N22: C9 1.334, C19 1.336

Double bonds: C5=C21, O11=C20
Triple bond: C4#N15
Aromatic bonds: C6:C8, C6:C14, C8:C19, C9:C14, C9:N22, C19:N22

SMILES: N#C/C=C/C(=O)OCc1ccncc1

Atoms in the order of the SMILES: N15, C4, C5, C21, C20, O11, O1, C10, C6, C14, C9, N22, C19, C8


25
C11H13N
H 0.291 3.470 1.422
C 2.404 3.222 -0.283
H -2.918 -1.899 -1.337
C -1.099 -2.962 -1.222
H 3.418 2.878 -0.081
C 1.393 2.183 0.110
H -1.010 -3.167 -2.283
H -1.490 -0.874 -1.323
H -1.819 -0.687 2.280
C -1.539 -0.756 1.229
H -0.566 -3.577 0.719
C 0.362 2.477 0.998
H -1.359 1.753 2.054
C -0.483 -3.751 -0.344
N -2.164 -1.637 0.552
C 1.470 0.888 -0.406
H 0.630 -1.082 -0.461
H 2.245 4.151 0.261
C 0.534 -0.079 -0.067
C -1.938 -1.768 -0.874
H 0.105 -4.595 -0.675
H 2.279 0.631 -1.078
C -0.513 0.227 0.808
C -0.570 1.509 1.353
H 2.339 3.441 -1.349

Bonds of each atom but hydrogen, with their lengths:
C2: H5 1.090, C6 1.502, H18 1.088, H25 1.090
C4: H7 1.084, C14 1.331, C20 1.500
C6: C2 1.502, C12 1.392, C16 1.396
C10: H9 1.090, N15 1.275, C23 1.482
C12: H1 1.082, C6 1.392, C24 1.390
C14: C4 1.331, H11 1.080, H21 1.081
N15: C10 1.275, C20 1.450
C16: C6 1.396, C19 1.388, H22 1.083
C19: C16 1.388, H17 1.082, C23 1.398
C20: H3 1.092, C4 1.500, H8 1.096, N15 1.450
C23: C10 1.482, C19 1.398, C24 1.394
C24: C12 1.390, H13 1.083, C23 1.394

Double bonds: C4=C14, C10=N15
Aromatic bonds: C6:C12, C6:C16, C12:C24, C16:C19, C19:C23, C23:C24

SMILES: C=CC/N=C\c1ccc(C)cc1

Atoms in the order of the SMILES: C14, C4, C20, N15, C10, C23, C24, C12, C6, C2, C16, C19


30
C14H16
C 0.586 -0.089 0.407
H 0.177 2.778 -3.030
H -2.731 -3.330 0.713
C -0.094 1.891 -1.003
H -1.111 3.861 -1.157
C 0.731 1.180 -0.012
C 1.408 -0.657 1.510
H -1.101 -1.768 1.698
C 0.598 2.751 -2.037
H 1.065 -1.355 3.608
H 1.677 2.791 -1.995
C 2.187 0.197 2.464
H 0.075 0.098 3.111
C -1.443 -2.032 -2.134
H 0.397 3.875 -0.135
C -1.199 -1.836 0.623
H 1.522 1.774 0.436
H 3.144 -0.176 2.794
C 0.952 -0.510 2.945
C -2.116 -2.718 0.067
H 2.133 1.269 2.359
C -2.245 -2.818 -1.314
H 0.108 -0.553 -2.218
H -0.993 1.390 -1.328
H -2.957 -3.507 -1.747
H 1.851 -1.618 1.279
C -0.529 -1.147 -1.577
C -0.402 -1.023 -0.190
C -0.167 3.396 -0.922
H -1.523 -2.115 -3.210

Bonds of each atom but hydrogen, with their lengths:
C1: C6 1.344, C7 1.488, C28 1.485
C4: C6 1.472, C9 1.512, H24 1.079, C29 1.509
C6: C1 1.344, C4 1.472, H17 1.086
C7: C1 1.488, C12 1.499, C19 1.513, H26 1.083
C9: H2 1.079, C4 1.512, H11 1.081, C29 1.498
C12: C7 1.499, H18 1.079, C19 1.502, H21 1.078
C14: C22 1.390, C27 1.389, H30 1.082
C16: H8 1.082, C20 1.389, C28 1.399
C19: C7 1.513, H10 1.080, C12 1.502, H13 1.080
C20: H3 1.082, C16 1.389, C22 1.391
C22: C14 1.390, C20 1.391, H25 1.081
C27: C14 1.389, H23 1.081, C28 1.398
C28: C1 1.485, C16 1.399, C27 1.398
C29: C4 1.509, H5 1.078, C9 1.498, H15 1.080

Double bond: C1=C6
Aromatic bonds: C14:C22, C14:C27, C16:C20, C16:C28, C20:C22, C27:C28

SMILES: C(=C(/c1ccccc1)C1CC1)/C1CC1

Atoms in the order of the SMILES: C6, C1, C28, C27, C14, C22, C20, C16, C7, C12, C19, C4, C9, C29


21
C10H7ClN2O
C 0.107 1.324 -0.065
C 0.671 -0.606 -1.989
H 0.781 -0.293 3.654
C -1.849 -0.806 1.659
H 0.899 -1.351 -2.737
C 2.810 0.488 -2.477
C -0.804 0.296 -0.302
O -2.385 -1.878 1.741
H -2.335 1.139 0.940
H -0.115 2.074 0.682
N 3.802 0.541 -3.072
H -2.884 -0.208 -0.079
C 0.175 -0.670 2.841
N -1.013 -0.306 2.683
Cl 1.041 -1.787 1.831
C 1.297 1.393 -0.776
C -2.060 0.171 0.520
C -0.511 -0.665 -1.270
H 2.003 2.189 -0.594
H -1.211 -1.470 -1.451
C 1.581 0.424 -1.738

Bonds of each atom but hydrogen, with their lengths:
C1: C7 1.394, H10 1.082, C16 1.388
C2: H5 1.080, C18 1.385, C21 1.397
C4: O8 1.201, N14 1.413, C17 1.515
C6: N11 1.158, C21 1.435
C7: C1 1.394, C17 1.506, C18 1.395
O8: C4 1.201
N11: C6 1.158
C13: H3 1.082, N14 1.253, Cl15 1.737
N14: C4 1.413, C13 1.253
Cl15: C13 1.737
C16: C1 1.388, H19 1.079, C21 1.395
C17: C4 1.515, C7 1.506, H9 1.090, H12 1.087
C18: C2 1.385, C7 1.395, H20 1.082
C21: C2 1.397, C6 1.435, C16 1.395

Double bonds: C4=O8, C13=N14
Triple bond: C6#N11
Aromatic bonds: C1:C7, C1:C16, C2:C18, C2:C21, C7:C18, C16:C21

SMILES: N#Cc1ccc(CC(=O)/N=C\Cl)cc1

Atoms in the order of the SMILES: N11, C6, C21, C16, C1, C7, C17, C4, O8, N14, C13, Cl15, C18, C2